Computed conformers of Cl[C@H]1CCC[C@@]1(Cl)O[C@H]1CCCCNC1 (isolated molecules, atoms numbered as in the SMILES, hydrogens last, from a machine-learned potential, ±0.004 eV):

conformer: shape | ΔE (eV)
- 1: C5-C6-O8-C9 176°; C6-O8-C9-C10 107° | 0.000
- 2: C5-C6-O8-C9 -179°; C6-O8-C9-C10 108° | 0.024
- 3: C5-C6-O8-C9 -54°; C6-O8-C9-C10 103° | 0.028
- 4: C5-C6-O8-C9 170°; C6-O8-C9-C10 104° | 0.064
- 5: C5-C6-O8-C9 -65°; C6-O8-C9-C10 118° | 0.078